**Computed conformers (isolated molecules, atoms numbered as in the SMILES, hydrogens last, ±0.4 kJ/mol)**

C=C[C@H](OC/C=C/CC)N(C)C

conformer: shape | relative energy (kJ/mol)
- 1: C1-C2-C3-O4 6°; C2-C3-O4-C5 85°; C3-O4-C5-C6 -179°; O4-C5-C6-C7 123°; C6-C7-C8-C9 -118° | 0.00
- 2: C1-C2-C3-O4 4°; C2-C3-O4-C5 88°; C3-O4-C5-C6 -175°; O4-C5-C6-C7 -118°; C6-C7-C8-C9 1° | 1.15
- 3: C1-C2-C3-O4 -138°; C2-C3-O4-C5 170°; C3-O4-C5-C6 -175°; O4-C5-C6-C7 -125°; C6-C7-C8-C9 115° | 1.87
- 4: C1-C2-C3-O4 -1°; C2-C3-O4-C5 168°; C3-O4-C5-C6 -177°; O4-C5-C6-C7 -125°; C6-C7-C8-C9 -121° | 3.79
- 5: C1-C2-C3-O4 -120°; C2-C3-O4-C5 77°; C3-O4-C5-C6 -178°; O4-C5-C6-C7 3°; C6-C7-C8-C9 121° | 4.94

C=C[C@H](OC/C=C/CC)OC(F)(F)F

- 1: C1-C2-C3-O4 -10°; C2-C3-O4-C5 165°; C3-O4-C5-C6 -72°; O4-C5-C6-C7 120°; C6-C7-C8-C9 -117° | 0.00
- 2: C1-C2-C3-O4 -9°; C2-C3-O4-C5 166°; C3-O4-C5-C6 -72°; O4-C5-C6-C7 120°; C6-C7-C8-C9 1° | 0.03
- 3: C1-C2-C3-O4 -128°; C2-C3-O4-C5 173°; C3-O4-C5-C6 -172°; O4-C5-C6-C7 2°; C6-C7-C8-C9 -119° | 5.27
- 4: C1-C2-C3-O4 -128°; C2-C3-O4-C5 173°; C3-O4-C5-C6 -172°; O4-C5-C6-C7 1°; C6-C7-C8-C9 -1° | 5.56
- 5: C1-C2-C3-O4 -7°; C2-C3-O4-C5 171°; C3-O4-C5-C6 -172°; O4-C5-C6-C7 1°; C6-C7-C8-C9 -119° | 5.94

C=C[C@H](OC/C=C\CC)OC(F)(F)F

- 1: C1-C2-C3-O4 -11°; C2-C3-O4-C5 159°; C3-O4-C5-C6 -77°; O4-C5-C6-C7 123°; C6-C7-C8-C9 -120° | 0.00
- 2: C1-C2-C3-O4 -10°; C2-C3-O4-C5 165°; C3-O4-C5-C6 -70°; O4-C5-C6-C7 133°; C6-C7-C8-C9 117° | 0.59
- 3: C1-C2-C3-O4 -129°; C2-C3-O4-C5 171°; C3-O4-C5-C6 -177°; O4-C5-C6-C7 -126°; C6-C7-C8-C9 119° | 3.73
- 4: C1-C2-C3-O4 -7°; C2-C3-O4-C5 171°; C3-O4-C5-C6 -171°; O4-C5-C6-C7 -115°; C6-C7-C8-C9 -110° | 4.40
- 5: C1-C2-C3-O4 128°; C2-C3-O4-C5 170°; C3-O4-C5-C6 -174°; O4-C5-C6-C7 -126°; C6-C7-C8-C9 121° | 5.05

C=C[C@H](OC/C=C\CC)P(C)C

- 1: C1-C2-C3-O4 -131°; C2-C3-O4-C5 75°; C3-O4-C5-C6 73°; O4-C5-C6-C7 -116°; C6-C7-C8-C9 -116° | 0.00
- 2: C1-C2-C3-O4 6°; C2-C3-O4-C5 158°; C3-O4-C5-C6 -70°; O4-C5-C6-C7 115°; C6-C7-C8-C9 109° | 3.87
- 3: C1-C2-C3-O4 -130°; C2-C3-O4-C5 72°; C3-O4-C5-C6 -178°; O4-C5-C6-C7 73°; C6-C7-C8-C9 -103° | 4.80
- 4: C1-C2-C3-O4 -130°; C2-C3-O4-C5 74°; C3-O4-C5-C6 -177°; O4-C5-C6-C7 -111°; C6-C7-C8-C9 119° | 5.10
- 5: C1-C2-C3-O4 -130°; C2-C3-O4-C5 74°; C3-O4-C5-C6 -175°; O4-C5-C6-C7 -115°; C6-C7-C8-C9 -110° | 5.44